## Calculated conformers (gas phase, atoms numbered as in the SMILES, hydrogens last, from a machine-learned potential, ±0.004 eV)

### OC/C=C/[C@H]1C[C@H]1Cc1ccccc1

conformer: shape, energy above the lowest (eV)
- 1: H15-O1-C2-C3 54°; O1-C2-C3-C4 -112°; C3-C4-C5-C6 160°; C6-C7-C8-C9 131°; C7-C8-C9-C10 -138°, 0.000
- 2: H15-O1-C2-C3 52°; O1-C2-C3-C4 -112°; C3-C4-C5-C6 157°; C6-C7-C8-C9 153°; C7-C8-C9-C10 -20°, 0.033
- 3: H15-O1-C2-C3 55°; O1-C2-C3-C4 -115°; C3-C4-C5-C6 152°; C6-C7-C8-C9 160°; C7-C8-C9-C10 -37°, 0.039
- 4: H15-O1-C2-C3 -57°; O1-C2-C3-C4 -13°; C3-C4-C5-C6 153°; C6-C7-C8-C9 132°; C7-C8-C9-C10 -140°, 0.042
- 5: H15-O1-C2-C3 55°; O1-C2-C3-C4 -121°; C3-C4-C5-C6 16°; C6-C7-C8-C9 -84°; C7-C8-C9-C10 96°, 0.087

### OC/C=C/[C@H]1C[C@@H]1Cc1ccccc1

- 1: H15-O1-C2-C3 55°; O1-C2-C3-C4 -120°; C3-C4-C5-C6 14°; C6-C7-C8-C9 -154°; C7-C8-C9-C10 -83°, 0.000
- 2: H15-O1-C2-C3 53°; O1-C2-C3-C4 -118°; C3-C4-C5-C6 -98°; C6-C7-C8-C9 -154°; C7-C8-C9-C10 95°, 0.010
- 3: H15-O1-C2-C3 -170°; O1-C2-C3-C4 -122°; C3-C4-C5-C6 147°; C6-C7-C8-C9 83°; C7-C8-C9-C10 82°, 0.019
- 4: H15-O1-C2-C3 -53°; O1-C2-C3-C4 118°; C3-C4-C5-C6 -32°; C6-C7-C8-C9 88°; C7-C8-C9-C10 90°, 0.030
- 5: H15-O1-C2-C3 59°; O1-C2-C3-C4 6°; C3-C4-C5-C6 -98°; C6-C7-C8-C9 -156°; C7-C8-C9-C10 -85°, 0.032

### OC/C=C\[C@H]1C[C@H]1Cc1ccccc1

- 1: H15-O1-C2-C3 63°; O1-C2-C3-C4 12°; C3-C4-C5-C6 -173°; C6-C7-C8-C9 150°; C7-C8-C9-C10 60°, 0.000
- 2: H15-O1-C2-C3 53°; O1-C2-C3-C4 -127°; C3-C4-C5-C6 160°; C6-C7-C8-C9 164°; C7-C8-C9-C10 -82°, 0.037
- 3: H15-O1-C2-C3 56°; O1-C2-C3-C4 -127°; C3-C4-C5-C6 -171°; C6-C7-C8-C9 152°; C7-C8-C9-C10 -119°, 0.039
- 4: H15-O1-C2-C3 -170°; O1-C2-C3-C4 -145°; C3-C4-C5-C6 -167°; C6-C7-C8-C9 150°; C7-C8-C9-C10 -125°, 0.067

### OC/C=C/[C@H]1C[C@H]1F

- 1: H9-O1-C2-C3 56°; O1-C2-C3-C4 -119°; C3-C4-C5-C6 143°, 0.000
- 2: H9-O1-C2-C3 -172°; O1-C2-C3-C4 -124°; C3-C4-C5-C6 142°, 0.061
- 3: H9-O1-C2-C3 54°; O1-C2-C3-C4 -121°; C3-C4-C5-C6 21°, 0.070
- 4: H9-O1-C2-C3 60°; O1-C2-C3-C4 7°; C3-C4-C5-C6 25°, 0.081

17
OC/C=C/[C@H]1C[C@H]1F conformer 1, 0.000 eV
O 2.2835 2.6992 0.0144
C 1.4525 1.9841 -0.8935
C 0.2897 1.3469 -0.2060
C 0.0860 0.0278 -0.1950
C -1.0437 -0.6313 0.4796
C -1.6821 -1.8497 -0.1830
C -0.8591 -2.0092 1.0374
F 0.3719 -2.5867 0.8886
H 2.5520 2.0853 0.7013
H 1.1174 2.7275 -1.6151
H 2.0244 1.2239 -1.4334
H -0.3902 2.0107 0.3175
H 0.7852 -0.6203 -0.7130
H -1.7019 0.0201 1.0377
H -2.7504 -1.9816 -0.1130
H -1.2259 -2.1732 -1.1065
H -1.3092 -2.2734 1.9819

17
OC/C=C/[C@H]1C[C@H]1F conformer 2, 0.061 eV
O 1.8243 -2.5848 -1.3977
C 1.9419 -1.1928 -1.1168
C 0.9901 -0.8597 -0.0203
C 0.0530 0.0827 -0.1273
C -0.8771 0.4430 0.9550
C -1.2504 1.9107 1.1492
C -2.2440 0.9506 0.6155
F -2.5641 1.0605 -0.7093
H 2.5160 -2.8252 -2.0158
H 2.9653 -0.9613 -0.8056
H 1.7095 -0.5925 -2.0003
H 1.0920 -1.4314 0.8954
H -0.0497 0.6290 -1.0586
H -0.8093 -0.1614 1.8491
H -1.3735 2.2907 2.1515
H -0.8300 2.5992 0.4312
H -3.0941 0.6427 1.2046

17
OC/C=C/[C@H]1C[C@H]1F conformer 3, 0.070 eV
O -0.8751 -3.2019 0.9396
C -1.4139 -1.8970 0.7582
C -0.4321 -0.9728 0.1154
C -0.0160 0.1573 0.6872
C 0.9485 1.1185 0.1059
C 1.2192 1.1705 -1.3831
C 0.4628 2.2677 -0.7252
F -0.8753 2.3400 -0.9848
H -0.0525 -3.1083 1.4241
H -2.2869 -2.0352 0.1222
H -1.7535 -1.4762 1.7089
H -0.0452 -1.2757 -0.8511
H -0.4131 0.4223 1.6626
H 1.7829 1.3656 0.7502
H 0.6304 0.5145 -2.0057
H 2.2243 1.3624 -1.7244
H 0.8954 3.2484 -0.5999

17
OC/C=C/[C@H]1C[C@H]1F conformer 4, 0.081 eV
O 1.3334 -1.4026 2.4233
C 1.9324 -1.1498 1.1692
C 1.1088 -0.2941 0.2545
C -0.0257 0.3078 0.6049
C -0.8586 1.1440 -0.2911
C -0.8233 0.9743 -1.7956
C -2.0190 0.5440 -1.0231
F -2.2215 -0.8018 -0.8955
H 0.5017 -1.8543 2.2635
H 2.8776 -0.6512 1.3871
H 2.1800 -2.0869 0.6594
H 1.4931 -0.1808 -0.7538
H -0.3791 0.2053 1.6243
H -1.0404 2.1491 0.0690
H -0.8946 1.8475 -2.4248
H -0.2112 0.1711 -2.1766
H -2.9538 1.0785 -1.0947